Calculated conformers (gas phase, atoms numbered as in the SMILES, hydrogens last, ±0.1 kcal/mol)

C[S@@](=O)CC(=O)O/N=C/C1CC1:

| conformer | shape | energy above the lowest (kcal/mol) |
| --- | --- | --- |
| 1 | C1-S2-C4-C5 -58°; S2-C4-C5-O6 92°; C4-C5-O7-N8 -3°; C5-O7-N8-C9 156°; N8-C9-C10-C11 69° | 0.00 |
| 2 | C1-S2-C4-C5 75°; S2-C4-C5-O6 -81°; C4-C5-O7-N8 -176°; C5-O7-N8-C9 178°; N8-C9-C10-C11 145° | 0.16 |
| 3 | C1-S2-C4-C5 73°; S2-C4-C5-O6 -102°; C4-C5-O7-N8 1°; C5-O7-N8-C9 -172°; N8-C9-C10-C11 -57° | 0.75 |
| 4 | C1-S2-C4-C5 71°; S2-C4-C5-O6 -6°; C4-C5-O7-N8 1°; C5-O7-N8-C9 178°; N8-C9-C10-C11 1° | 1.35 |
| 5 | C1-S2-C4-C5 72°; S2-C4-C5-O6 -6°; C4-C5-O7-N8 2°; C5-O7-N8-C9 -176°; N8-C9-C10-C11 0° | 1.38 |

CC(=O)C[C@@H]1N[C@H]1c1ccccc1:

| conformer | shape | energy above the lowest (kcal/mol) |
| --- | --- | --- |
| 1 | C1-C2-C4-C5 -178°; C2-C4-C5-N6 158°; N6-C7-C8-C9 -57° | 0.00 |
| 2 | C1-C2-C4-C5 93°; C2-C4-C5-N6 -78°; N6-C7-C8-C9 122° | 0.68 |
| 3 | C1-C2-C4-C5 169°; C2-C4-C5-N6 155°; N6-C7-C8-C9 -180° | 0.69 |
| 4 | C1-C2-C4-C5 -89°; C2-C4-C5-N6 159°; N6-C7-C8-C9 115° | 1.45 |

O=S(=O)(O)Cc1ccc(Cl)cc1:

| conformer | shape | energy above the lowest (kcal/mol) |
| --- | --- | --- |
| 1 | O1-S2-O4-H13 21°; O1-S2-C5-C6 -55°; S2-C5-C6-C7 80° | 0.00 |
| 2 | O1-S2-O4-H13 -139°; O1-S2-C5-C6 66°; S2-C5-C6-C7 92° | 1.06 |
| 3 | O1-S2-O4-H13 -7°; O1-S2-C5-C6 173°; S2-C5-C6-C7 78° | 1.18 |